Calculated vibrations of C=CC1(/N=C\[C@@H]2CCCc3ccc4ncncc4c32)CC1, C18H19N3 (gas phase, harmonic):

Harmonic vibrations (cm^-1): 26, 40, 50, 79, 97, 119, 142, 159, 184, 229, 236, 255, 289, 306, 324, 342, 355, 405, 428, 448, 466, 489, 492, 535, 548, 576, 588, 620, 669, 673, 694, 711, 732, 768, 786, 794, 852, 866, 872, 890, 892, 911, 917, 929, 945, 946, 971, 978, 982, 994, 997, 1008, 1021, 1025, 1054, 1087, 1097, 1101, 1104, 1121, 1133, 1182, 1191, 1198, 1200, 1222, 1244, 1250, 1277, 1289, 1313, 1324, 1328, 1336, 1347, 1372, 1382, 1398, 1408, 1421, 1430, 1452, 1453, 1465, 1466, 1483, 1495, 1497, 1507, 1527, 1614, 1619, 1661, 1681, 1697, 3016, 3028, 3043, 3070, 3082, 3082, 3095, 3115, 3135, 3150, 3152, 3159, 3170, 3186, 3189, 3211, 3239, 3246, 3257
Zero-point energy: 209.7 kcal/mol
Entropy at 298.15 K (vibrations below 60 cm^-1 counted as 60): 556.0 J/(mol K)
Rotational constants (GHz): 0.435, 0.282, 0.193